Calculated vibrations (isolated molecules, harmonic):

c1ccc(CCCc2ccc3c(c2)CCOCN3)cc1, C18H21NO

Vibrational wavenumbers, cm⁻¹: 15, 21, 40, 59, 79, 100, 124, 192, 199, 246, 250, 276, 335, 362, 373, 387, 410, 413, 424, 446, 477, 488, 520, 556, 572, 584, 628, 633, 695, 709, 720, 744, 752, 770, 774, 825, 838, 860, 868, 878, 914, 918, 933, 959, 968, 988, 1000, 1004, 1012, 1019, 1029, 1051, 1070, 1079, 1085, 1108, 1132, 1138, 1166, 1173, 1177, 1190, 1192, 1200, 1231, 1232, 1260, 1282, 1290, 1298, 1320, 1324, 1336, 1352, 1359, 1369, 1376, 1385, 1391, 1404, 1425, 1452, 1465, 1482, 1488, 1493, 1495, 1496, 1502, 1512, 1533, 1549, 1631, 1635, 1653, 1663, 2958, 2993, 3027, 3028, 3033, 3038, 3068, 3080, 3081, 3086, 3106, 3119, 3158, 3160, 3168, 3170, 3176, 3184, 3192, 3205, 3591
Zero-point energy: 930 kJ/mol
Entropy at 298.15 K (vibrations below 60 cm^-1 counted as 60): 551.7 J/(mol K)
Rotational constants (GHz): 0.634, 0.189, 0.155

c1ccc(CCCc2cnc3ncnnc3n2)nc1, C13H12N6

Vibrational wavenumbers, cm⁻¹: 28, 39, 49, 64, 86, 134, 180, 213, 230, 271, 329, 351, 407, 409, 438, 481, 490, 492, 509, 555, 578, 593, 621, 631, 708, 720, 746, 762, 790, 807, 861, 870, 885, 900, 936, 949, 972, 979, 986, 996, 1011, 1012, 1050, 1058, 1066, 1075, 1116, 1145, 1165, 1172, 1221, 1226, 1242, 1271, 1275, 1299, 1320, 1326, 1365, 1375, 1391, 1400, 1414, 1455, 1468, 1476, 1486, 1491, 1508, 1513, 1545, 1585, 1617, 1637, 1640, 3029, 3047, 3055, 3078, 3099, 3114, 3161, 3171, 3190, 3201, 3208, 3212
Zero-point energy: 634 kJ/mol
Entropy at 298.15 K (vibrations below 60 cm^-1 counted as 60): 507.3 J/(mol K)
Rotational constants (GHz): 0.631, 0.414, 0.332

c1ccc(CCCc2n[nH]c3ccccc23)cc1, C16H16N2

Vibrational wavenumbers, cm⁻¹: 19, 24, 51, 68, 93, 159, 188, 211, 252, 280, 337, 359, 391, 414, 425, 433, 477, 495, 556, 566, 584, 608, 628, 677, 710, 720, 753, 760, 765, 778, 793, 832, 855, 862, 886, 917, 930, 955, 988, 988, 1004, 1004, 1011, 1020, 1024, 1049, 1060, 1097, 1112, 1145, 1160, 1168, 1170, 1182, 1198, 1203, 1233, 1270, 1298, 1301, 1328, 1343, 1358, 1374, 1381, 1389, 1417, 1457, 1466, 1484, 1486, 1495, 1498, 1532, 1533, 1542, 1626, 1631, 1653, 1668, 3037, 3040, 3046, 3080, 3087, 3098, 3165, 3172, 3182, 3184, 3190, 3191, 3200, 3204, 3208, 3696
Zero-point energy: 747 kJ/mol
Entropy at 298.15 K (vibrations below 60 cm^-1 counted as 60): 506.8 J/(mol K)
Rotational constants (GHz): 0.720, 0.309, 0.237

c1ccc(CCCc2nc(/N=N\c3cc[nH]n3)no2)nc1, C13H13N7O

Vibrational wavenumbers, cm⁻¹: 13, 28, 55, 78, 84, 95, 114, 120, 152, 181, 212, 245, 259, 296, 350, 369, 396, 413, 445, 512, 557, 580, 603, 616, 638, 642, 700, 709, 726, 746, 760, 776, 782, 808, 841, 869, 887, 904, 906, 922, 929, 945, 982, 986, 1007, 1016, 1020, 1021, 1039, 1063, 1066, 1073, 1075, 1112, 1122, 1161, 1172, 1217, 1261, 1272, 1278, 1291, 1310, 1310, 1336, 1348, 1362, 1376, 1379, 1407, 1470, 1473, 1482, 1490, 1502, 1505, 1521, 1532, 1567, 1600, 1620, 1635, 1648, 3038, 3046, 3070, 3089, 3120, 3128, 3172, 3187, 3202, 3218, 3263, 3269, 3290
Zero-point energy: 691 kJ/mol
Entropy at 298.15 K (vibrations below 60 cm^-1 counted as 60): 555.4 J/(mol K)
Rotational constants (GHz): 0.486, 0.234, 0.168

c1ccc(CCCc2nccc(SC3CCCCC3)n2)cc1, C19H24N2S

Vibrational wavenumbers, cm⁻¹: 22, 29, 42, 53, 63, 64, 80, 92, 136, 171, 192, 199, 217, 257, 265, 299, 340, 354, 372, 399, 414, 417, 435, 457, 468, 486, 498, 561, 564, 578, 628, 634, 706, 710, 714, 755, 768, 783, 796, 826, 831, 856, 859, 872, 874, 884, 896, 902, 929, 943, 981, 984, 999, 1000, 1005, 1018, 1035, 1046, 1049, 1051, 1055, 1073, 1097, 1104, 1120, 1125, 1133, 1162, 1169, 1172, 1194, 1198, 1222, 1229, 1241, 1243, 1266, 1293, 1295, 1302, 1305, 1331, 1334, 1355, 1358, 1373, 1374, 1385, 1386, 1387, 1390, 1393, 1420, 1465, 1478, 1481, 1486, 1487, 1488, 1493, 1493, 1497, 1509, 1532, 1582, 1609, 1632, 1652, 3008, 3013, 3017, 3024, 3029, 3032, 3032, 3042, 3075, 3076, 3076, 3080, 3083, 3085, 3096, 3097, 3103, 3158, 3171, 3174, 3181, 3189, 3203, 3210
Zero-point energy: 1038 kJ/mol
Entropy at 298.15 K (vibrations below 60 cm^-1 counted as 60): 609.8 J/(mol K)
Rotational constants (GHz): 0.415, 0.202, 0.191